# Calculated conformers of CC(=O)O[C@@H]1CCC[C@H](C)O1 (gas phase, atoms numbered as in the SMILES, hydrogens last, ±0.004 eV)

conformer: shape | relative energy (eV)
- 1: C1-C2-O4-C5 -175°; C2-O4-C5-C6 -159°; O4 on C5 equatorial; C10 on C9 equatorial | 0.000
- 2: C1-C2-O4-C5 -179°; C2-O4-C5-C6 -85°; O4 on C5 equatorial; C10 on C9 equatorial | 0.040
- 3: C1-C2-O4-C5 -174°; C2-O4-C5-C6 -155°; O4 on C5 axial; C10 on C9 axial | 0.093
- 4: C1-C2-O4-C5 176°; C2-O4-C5-C6 62°; O4 on C5 equatorial; C10 on C9 equatorial | 0.163
- 5: C1-C2-O4-C5 -177°; C2-O4-C5-C6 -84° | 0.170